Calculated conformers of C=C/C=C(\C(=O)C#CC)C(C)C (gas phase, atoms numbered as in the SMILES, hydrogens last, machine-learned potential, ±0.1 kcal/mol)

conformer: shape | relative energy (kcal/mol)
1: C1-C2-C3-C4 -179°; C3-C4-C5-O6 -34°; C3-C4-C10-C11 -8° | 0.00
2: C1-C2-C3-C4 -179°; C3-C4-C5-O6 -148°; C3-C4-C10-C11 10° | 0.44
3: C1-C2-C3-C4 179°; C3-C4-C5-O6 26°; C3-C4-C10-C11 -43° | 0.70
4: C1-C2-C3-C4 180°; C3-C4-C5-O6 160°; C3-C4-C10-C11 -91° | 0.85
5: C1-C2-C3-C4 -179°; C3-C4-C5-O6 142°; C3-C4-C10-C11 -99° | 1.16